Bond strengths (computed, gas phase, 298.15 K, from a machine-learned potential, ±0.02 eV)

**O=CC(CO)OP(=O)(O)O**

| bond | radicals formed | bond dissociation enthalpy (eV) |
| --- | --- | --- |
| C-C | [CH]=O + O=P(O)(O)O[CH]CO | 3.633 |
| C-C | O=C[CH]OP(=O)(O)O + [CH2]O | 3.417 |
| C-O | [CH2]C(C=O)OP(=O)(O)O + [OH] | 4.258 |
| C-O | O=C[CH]CO + [O]P(=O)(O)O | 3.865 |
| O-P | [O]C(C=O)CO + O=[P](O)O | 5.103 |
| O-P | O=CC(CO)O[P](=O)O + [OH] | 5.466 |
| C-H | O=[C]C(CO)OP(=O)(O)O + [H] | 4.047 |
| C-H | O=C[C](CO)OP(=O)(O)O + [H] | 3.838 |
| C-H | O=CC([CH]O)OP(=O)(O)O + [H] | 4.031 |
| O-H | [O]CC(C=O)OP(=O)(O)O + [H] | 4.764 |
| O-H | [O]P(=O)(O)OC(C=O)CO + [H] | 5.124 |

**O=CC(O)COP(=O)(O)O**

| bond | radicals formed | bond dissociation enthalpy (eV) |
| --- | --- | --- |
| C-C | [CH]=O + O=P(O)(O)OC[CH]O | 3.304 |
| C-O | O=C[CH]COP(=O)(O)O + [OH] | 3.875 |
| C-C | O=C[CH]O + [CH2]OP(=O)(O)O | 3.155 |
| C-O | [CH2]C(O)C=O + [O]P(=O)(O)O | 4.120 |
| O-P | [O]CC(O)C=O + O=[P](O)O | 4.977 |
| O-P | O=CC(O)CO[P](=O)O + [OH] | 5.461 |
| C-H | O=[C]C(O)COP(=O)(O)O + [H] | 3.956 |
| C-H | O=C[C](O)COP(=O)(O)O + [H] | 3.565 |
| O-H | [O]C(C=O)COP(=O)(O)O + [H] | 4.856 |
| C-H | O=CC(O)[CH]OP(=O)(O)O + [H] | 4.335 |
| O-H | [O]P(=O)(O)OCC(O)C=O + [H] | 5.068 |

**O=P(O)(O)OC(CO)C1CO1**

| bond | radicals formed | bond dissociation enthalpy (eV) |
| --- | --- | --- |
| O-P | O=[P](O)OC(CO)C1CO1 + [OH] | 5.435 |
| O-P | O=[P](O)O + [O]C(CO)C1CO1 | 5.082 |
| C-O | [O]P(=O)(O)O + OC[CH]C1CO1 | 4.164 |
| C-C | O=P(O)(O)O[CH]C1CO1 + [CH2]O | 3.726 |
| C-O | [CH2]C(OP(=O)(O)O)C1CO1 + [OH] | 4.192 |
| C-C | O=P(O)(O)O[CH]CO + [CH]1CO1 | 4.179 |
| O-H | [O]P(=O)(O)OC(CO)C1CO1 + [H] | 5.044 |
| C-H | O=P(O)(O)O[C](CO)C1CO1 + [H] | 4.219 |
| C-H | O=P(O)(O)OC([CH]O)C1CO1 + [H] | 4.174 |
| O-H | [O]CC(OP(=O)(O)O)C1CO1 + [H] | 4.694 |
| C-H | O=P(O)(O)OC(CO)[C]1CO1 + [H] | 4.515 |
| C-H | O=P(O)(O)OC(CO)C1[CH]O1 + [H] | 4.562 |

**O=P(O)(O)OC(CO)CCl**

| bond | radicals formed | bond dissociation enthalpy (eV) |
| --- | --- | --- |
| O-P | O=[P](O)OC(CO)CCl + [OH] | 5.415 |
| O-P | O=[P](O)O + [O]C(CO)CCl | 5.021 |
| C-O | [O]P(=O)(O)O + OC[CH]CCl | 4.172 |
| C-C | O=P(O)(O)O[CH]CCl + [CH2]O | 3.821 |
| C-O | [CH2]C(CCl)OP(=O)(O)O + [OH] | 4.235 |
| C-C | O=P(O)(O)O[CH]CO + [CH2]Cl | 3.811 |
| C-Cl | [CH2]C(CO)OP(=O)(O)O + [Cl] | 3.614 |
| O-H | [O]P(=O)(O)OC(CO)CCl + [H] | 5.057 |
| C-H | O=P(O)(O)O[C](CO)CCl + [H] | 4.326 |
| C-H | O=P(O)(O)OC([CH]O)CCl + [H] | 4.054 |
| O-H | [O]CC(CCl)OP(=O)(O)O + [H] | 4.689 |
| C-H | O=P(O)(O)OC([CH]Cl)CO + [H] | 4.281 |